**Calculated bond strengths of C=C([SiH3])C1CC1 (isolated molecules, 298.15 K, ±0.4 kcal/mol)**

bond	radicals formed	bond dissociation enthalpy (kcal/mol)
Si-H	C=C([SiH2])C1CC1 + [H] (hydrogen atom)	90.5
C-Si	C=[C]C1CC1 + [SiH3]	92.2
C-H	C=C([SiH3])[C]1CC1 + [H] (hydrogen atom)	95.0
C-C	C=[C][SiH3] + [CH]1CC1	101.6
C-H	[CH]=C([SiH3])C1CC1 + [H] (hydrogen atom)	108.1
C-H	C=C([SiH3])C1[CH]C1 + [H] (hydrogen atom)	108.6